# Bonds broken and formed (computed, isolated molecules, 298.15 K, bond dissociation enthalpies in kJ/mol, ±2 kJ/mol)

CC(=O)OC1CCN(C#N)C1 + Cl -> CC(=O)OC1CCN(C#N)C1Cl + [H][H]: ΔH 56 kJ/mol
  broken: C-H in CC(=O)OC1CCN(C#N)C1 386, Cl-H in Cl 431
  formed: C-Cl in CC(=O)OC1CCN(C#N)C1Cl 326, H-H in [H][H] 435

CC(=O)OC1CCN(CN)C1 + Br -> NCBr + CC(=O)OC1CCNC1: ΔH 5 kJ/mol
  broken: C-N in CC(=O)OC1CCN(CN)C1 309, Br-H in Br 365
  formed: C-Br in NCBr 285, N-H in CC(=O)OC1CCNC1 384